Molecules in contact (calculated, gas phase, best geometry found, against the relaxed molecules far apart, ±0.1 kcal/mol)

pair: interaction energy (kcal/mol); closest contact
Cn1cccc1 with CCl: -5.0; C···H 2.68 Å
C/N=C/CO with CC#N: -5.4; O···H 2.39 Å
FC(F)/C=C/Br with CN(C)C: -6.1; H···H 2.49 Å
CC(C)CO[SiH3] with c1cc[nH]c1: -6.3; O···H 1.96 Å
O=S(=O)(O)CO with N#Cc1ccccc1: -11.4; H···N 1.78 Å
CO/C=N/O with NC=O: -12.7; H···O 1.77 Å